**Bonds broken and formed, computed (gas phase, 298.15 K, bond dissociation enthalpies in kcal/mol, machine-learned potential, ±0.5 kcal/mol)**

COCC=NCCO + ammonia (N) -> methylamine (CN) + OCC=NCCO; broken C-O in COCC=NCCO 83.8, N-H in ammonia (N) 107.2; formed C-N in methylamine (CN) 84.2, O-H in OCC=NCCO 108.4; ΔH 191.0 - 192.6 = -1.6 kcal/mol